Isomers of C13H31BN4O2Si, computed (isolated molecules, 298.15 K, ±0.3 kcal/mol):

isomer: ΔH relative to the lowest isomer listed (kcal/mol)
C[C@@H]1C[C@H](NN)[C@]2(CN[Si](C)(C)C)NCC[C@@H]2[C@@H]1B(O)O: 2.1
C[C@@H]1C[C@@H](NN)[C@@]2(CN[Si](C)(C)C)NCC[C@H]2[C@@H]1B(O)O: 0.0
C[C@@H]1C[C@@H](NN)[C@@]2(CN[Si](C)(C)C)NCC[C@H]2[C@H]1B(O)O: 3.2
C[C@@H]1C[C@@H](NN)[C@]2(CN[Si](C)(C)C)NCC[C@H]2[C@@H]1B(O)O: 0.4